Conformers of N#CC/C=C/[C@@H]1C[C@H]1B(O)O (computed, isolated molecules, atoms numbered as in the SMILES, hydrogens last, from a machine-learned potential, ±0.4 kJ/mol):

conformer	shape	relative energy (kJ/mol)
1	C2-C3-C4-C5 0°; C4-C5-C6-C7 92°; C7-C8-B9-O10 37°; C8-B9-O10-H20 -180°; C8-B9-O11-H21 0°	0.0
2	C2-C3-C4-C5 -119°; C4-C5-C6-C7 -19°; C7-C8-B9-O10 33°; C8-B9-O10-H20 180°; C8-B9-O11-H21 1°	0.2
3	C2-C3-C4-C5 123°; C4-C5-C6-C7 -21°; C7-C8-B9-O10 33°; C8-B9-O10-H20 180°; C8-B9-O11-H21 0°	1.7